## Computed isomers (isolated molecules, 298.15 K)

### C8H9NO3S (±0.6 kcal/mol)

isomer                      enthalpy above the lowest of these (kcal/mol)
CC(=O)c1cc(S(C)(=O)=O)ccn1  29.9
C[S@@](=O)c1ncccc1CC(=O)O   23.0
CS(=O)(=O)c1ccccc1C(N)=O    12.8
O=C(O)CC(=O)NCc1cccs1       0.0

### C10H6N2O2 (±0.6 kcal/mol)

isomer                                enthalpy above the lowest of these (kcal/mol)
N#CC1=C[C@@H]1c1ccc([N+](=O)[O-])cc1  141.6
N#Cc1ccc(C#CC[N+](=O)[O-])cc1         123.8
N#Cc1ccc(C=C=C[N+](=O)[O-])cc1        122.7
C#Cc1ccc2c([N+](=O)[O-])c[nH]c2c1     112.7
N#Cc1ccc(-c2cc(O)no2)cc1              51.6
C#Cc1nc2ccc(C(=O)O)cc2[nH]1           33.1
N#CCOC(=O)c1cccc(C#N)c1               28.4
N#Cc1cccc2cc(C(=O)O)[nH]c12           0.0

### C7H9NO3 (±0.2 kcal/mol)

isomer                enthalpy above the lowest of these (kcal/mol)
CO/C(O)=C\C(=O)CCC#N  15.5
CO/C(O)=C/C(=O)CCC#N  0.0